**Geometry, calculated (isolated molecules, Å, at the energy minimum)**

CC(=O)CCC(=C=O)Oc1ccccc1, C12H12O3

Rotational constants (GHz): 0.770, 0.507, 0.397

27
CC(=O)CCC(=C=O)Oc1ccccc1 C12H12O3
C 1.60 -2.23 -0.72
C 1.72 -0.80 -1.18
O 1.55 -0.48 -2.34
C 2.08 0.22 -0.12
C 1.87 1.66 -0.57
C 0.42 2.01 -0.72
C -0.11 2.41 -1.86
O -0.58 2.74 -2.88
O -0.38 2.03 0.42
C -1.12 0.90 0.69
C -1.62 0.81 1.98
C -2.39 -0.29 2.35
C -2.66 -1.30 1.42
C -2.17 -1.19 0.13
C -1.40 -0.09 -0.25
H 1.51 -2.89 -1.58
H 0.71 -2.31 -0.10
H 2.45 -2.51 -0.11
H 1.51 -0.00 0.79
H 3.13 0.06 0.14
H 2.37 1.82 -1.53
H 2.32 2.33 0.16
H -1.39 1.59 2.69
H -2.77 -0.36 3.36
H -3.26 -2.15 1.71
H -2.38 -1.96 -0.60
H -1.02 -0.01 -1.26

CC(=O)CCC(=C=O)[S@](C)=O, C7H10O3S

Rotational constants (GHz): 1.295, 0.539, 0.456

21
CC(=O)CCC(=C=O)[S@](C)=O C7H10O3S
C -2.37 -2.39 -0.83
C -1.70 -1.06 -1.05
O -1.77 -0.48 -2.12
C -0.95 -0.48 0.12
C -0.28 0.85 -0.22
C 0.56 1.38 0.91
C 0.14 2.30 1.76
O -0.21 3.11 2.51
S 2.12 0.67 1.38
C 3.01 1.03 -0.14
O 1.97 -0.80 1.41
H -1.62 -3.13 -0.55
H -2.89 -2.70 -1.73
H -3.07 -2.32 0.00
H -0.20 -1.20 0.45
H -1.64 -0.35 0.95
H 0.35 0.73 -1.11
H -1.03 1.59 -0.50
H 2.51 0.54 -0.97
H 4.00 0.60 -0.01
H 3.06 2.10 -0.28

CC(=O)CCC(Br)=C=O, C6H7BrO2

Rotational constants (GHz): 1.578, 0.692, 0.560

16
CC(=O)CCC(Br)=C=O C6H7BrO2
C -0.62 -2.26 0.69
C 0.24 -1.06 0.37
O 1.26 -1.15 -0.27
C -0.25 0.28 0.90
C 0.49 1.45 0.27
C 0.14 1.62 -1.18
Br -1.56 2.31 -1.65
C 0.89 1.24 -2.19
O 1.55 0.92 -3.09
H -1.53 -2.20 0.10
H -0.91 -2.26 1.74
H -0.08 -3.17 0.45
H -1.33 0.36 0.73
H -0.11 0.27 1.98
H 0.25 2.37 0.80
H 1.56 1.29 0.35

CC(=O)CCC(O)=C=O, C6H8O3

Rotational constants (GHz): 3.235, 0.884, 0.792

17
CC(=O)CCC(O)=C=O C6H8O3
C 0.09 -2.58 0.68
C 0.18 -1.26 -0.04
O 0.20 -1.21 -1.26
C 0.24 -0.03 0.83
C 0.61 1.28 0.12
C -0.34 1.74 -0.94
O -0.20 1.32 -2.25
C -1.31 2.59 -0.65
O -2.11 3.39 -0.37
H -0.10 -3.38 -0.03
H 1.04 -2.76 1.19
H -0.69 -2.54 1.44
H -0.74 0.07 1.30
H 0.94 -0.23 1.64
H 0.71 2.05 0.89
H 1.59 1.18 -0.35
H -0.10 0.36 -2.20

CC(=O)CCC([SiH3])=C=O, C6H10O2Si

Rotational constants (GHz): 2.134, 0.841, 0.686

19
CC(=O)CCC([SiH3])=C=O C6H10O2Si
C 0.48 -2.44 -1.37
C 0.72 -1.19 -0.56
O 1.45 -0.30 -0.95
C 0.01 -1.10 0.77
C 0.17 0.26 1.44
C -0.57 1.38 0.73
Si 0.02 2.31 -0.77
C -1.69 1.84 1.23
O -2.69 2.26 1.67
H 1.17 -2.47 -2.21
H 0.60 -3.33 -0.75
H -0.54 -2.43 -1.73
H -1.05 -1.35 0.62
H 0.42 -1.89 1.40
H -0.19 0.18 2.47
H 1.23 0.50 1.48
H -0.81 3.53 -0.84
H -0.16 1.57 -2.03
H 1.44 2.68 -0.60

CC(=O)CCC=C=O, C6H8O2

Rotational constants (GHz): 4.981, 0.895, 0.883

16
CC(=O)CCC=C=O C6H8O2
C -2.41 0.08 0.81
C -1.06 -0.52 0.51
O -0.56 -1.35 1.22
C -0.37 -0.01 -0.74
C 1.08 -0.47 -0.85
C 1.95 0.08 0.25
C 2.88 0.97 0.03
O 3.71 1.76 -0.17
H -3.05 0.06 -0.08
H -2.29 1.12 1.10
H -2.89 -0.47 1.62
H -0.43 1.08 -0.75
H -0.95 -0.36 -1.59
H 1.48 -0.16 -1.82
H 1.11 -1.56 -0.82
H 1.82 -0.26 1.27